**Bond strengths, computed (gas phase, 298.15 K, machine-learned potential, ±0.5 kcal/mol)**

**CC(Cl)CC(F)(F)F**

bond	radicals formed	bond dissociation enthalpy (kcal/mol)
C-F	CC(Cl)C[C](F)F + [F]	126.6
C-H	CC(Cl)[CH]C(F)(F)F + [H]	101.9
C-H	[CH2]C(Cl)CC(F)(F)F + [H]	101.7
C-C	[CH2]C(C)Cl + F[C](F)F	98.7
C-H	C[C](Cl)CC(F)(F)F + [H]	95.7
C-C	C[CH]Cl + [CH2]C(F)(F)F	88.9
C-C	[CH3] + FC(F)(F)C[CH]Cl	88.5
C-Cl	C[CH]CC(F)(F)F + [Cl]	83.0

**CC(=O)OC1CCN(C#N)C(=O)C1**

bond	radicals formed	bond dissociation enthalpy (kcal/mol)
C-N	CC(=O)OC1CC[N]C(=O)C1 + [C]#N	115.2
C-O	C[C]=O + N#CN1CCC([O])CC1=O	102.1
C-H	CC(=O)OC1[CH]CN(C#N)C(=O)C1 + [H]	101.6
C-H	CC(=O)O[C]1CCN(C#N)C(=O)C1 + [H]	100.1
C-H	[CH2]C(=O)OC1CCN(C#N)C(=O)C1 + [H]	98.7
C-H	CC(=O)OC1[CH]C(=O)N(C#N)CC1 + [H]	95.9
C-C	[CH3] + N#CN1CCC(O[C]=O)CC1=O	95.6
C-H	CC(=O)OC1C[CH]N(C#N)C(=O)C1 + [H]	94.7
C-O	CC([O])=O + N#CN1CC[CH]CC1=O	89.4

**COC1CCN(C(C)=O)C1**

bond	radicals formed	bond dissociation enthalpy (kcal/mol)
C-H	COC1[CH]CN(C(C)=O)C1 + [H]	101.1
C-H	[CH2]C(=O)N1CCC(OC)C1 + [H]	98.6
C-H	CO[C]1CCN(C(C)=O)C1 + [H]	96.4
C-H	[CH2]OC1CCN(C(C)=O)C1 + [H]	96.1
C-H	COC1C[CH]N(C(C)=O)C1 + [H]	92.0
C-H	COC1[CH]N(C(C)=O)CC1 + [H]	92.0
C-N	COC1CC[N]C1 + C[C]=O	91.8
C-C	COC1CCN([C]=O)C1 + [CH3]	87.9
C-O	C[O] + CC(=O)N1C[CH]CC1	86.5
C-O	[CH3] + CC(=O)N1CCC([O])C1	84.4